## Computed geometry (gas phase, Å, at the energy minimum)

54
C19H31NO2S
H -1.451 -0.708 -3.534
H 1.842 1.211 -4.934
H 1.354 -0.013 2.976
H 0.425 1.175 2.075
H -1.988 1.088 -5.167
N -2.091 1.617 2.144
H -3.091 0.390 0.808
H 2.041 -0.283 -5.851
H 2.992 0.858 -1.084
H -0.808 2.378 3.612
H 0.847 1.170 -0.350
C 2.161 -0.992 -1.788
H 0.313 -2.442 2.988
H 4.130 -0.490 -1.088
C -1.671 1.712 3.550
H 0.624 -1.585 0.906
C -2.689 0.341 1.819
H 0.539 0.795 5.013
H -2.219 -0.217 4.279
H -0.683 2.074 -4.536
H -0.399 -0.580 -6.008
H -0.731 0.259 6.101
H 0.789 1.196 -2.742
H 1.270 -1.420 4.921
H -0.664 0.299 -0.156
C -0.017 0.404 -5.719
H 0.837 -1.521 -4.066
O -1.718 -0.692 1.823
C -0.386 -1.822 3.548
H -1.687 0.813 -2.681
H -2.700 2.375 1.874
H 0.065 -1.507 -1.579
H -2.453 2.120 4.200
H 2.306 -2.060 -1.607
S 2.800 -0.581 0.854
C 0.379 0.184 -2.859
O 2.495 -0.696 -3.153
C 0.671 -0.596 -1.585
C 1.271 -0.530 -3.851
C -0.724 -0.512 2.838
C -1.300 0.307 3.994
C -0.992 1.042 -4.725
H -0.170 -2.014 5.713
C 1.395 0.236 -5.143
C 0.409 0.169 -0.296
H -1.309 -2.387 3.675
C -1.037 0.294 -3.388
H 0.024 1.001 -6.630
C 0.967 -0.548 0.924
C 3.096 -0.209 -0.892
H -3.504 0.061 2.503
C -0.294 0.098 5.117
C 0.183 -1.367 4.913
C 0.551 0.105 2.245

Structure: C1CC[C@H]2O[C@H]3CS[C@@H](C[C@@]45CCC[C@H]4CNCO5)C[C@H]3[C@@H]2C1

43
C14H23N5O
H -2.025 2.967 -1.760
C 2.252 -0.446 1.704
H -0.998 0.170 -2.329
C -0.768 0.947 -0.353
H -2.219 2.089 -3.270
H -0.650 1.940 0.102
N -0.364 -3.790 0.910
C -0.916 1.160 -1.854
H 1.439 -0.411 -1.913
H 2.759 -2.312 2.669
C 0.480 0.109 -0.042
H -4.167 0.624 0.282
H 4.046 -1.069 0.656
N 0.900 -3.443 1.101
C 1.040 0.431 1.341
H -2.139 -0.695 -0.225
H -3.573 0.351 -2.102
C -3.281 1.121 -0.117
C 1.420 1.703 -1.726
C -3.413 1.322 -1.622
H -1.933 0.161 1.286
C -2.036 0.306 0.209
H 0.183 -0.945 -0.069
C 1.885 -1.670 2.559
H 1.583 -1.340 3.552
H 1.499 2.459 -0.932
H -3.215 2.097 0.373
O 0.198 1.848 -2.423
H 1.343 1.482 1.344
H -0.639 -4.528 0.285
C 0.765 -2.475 2.002
H -4.284 1.935 -1.854
N -0.536 -2.269 2.332
H 0.258 0.332 2.097
N -1.239 -3.116 1.627
H 3.258 1.056 -0.225
H 2.216 1.889 -2.446
C 3.003 -0.849 0.425
N 2.942 0.173 -0.612
C 1.576 0.325 -1.115
H 2.933 0.153 2.314
C -2.154 1.969 -2.189
H 2.572 -1.763 0.007

Structure: C1CC[C@H]2OC[C@H]3NC[C@H](Cc4nn[nH]n4)C[C@H]3[C@@H]2C1

58
C20H34N2O2
H -1.336 0.221 2.613
H 2.083 2.446 3.120
C 0.092 -0.785 1.482
H -1.105 -0.572 -0.972
H -3.421 -1.789 -1.124
C -0.477 0.532 2.009
C -2.801 -0.006 -2.156
C 1.733 -1.765 0.103
H 1.161 -3.773 -0.661
H 0.481 3.885 -1.094
N 3.182 -2.471 -1.866
C -1.624 0.348 -1.252
C 1.533 1.949 2.319
C 3.841 -3.124 0.372
H -0.299 2.801 -2.941
C -4.346 -0.092 -0.190
H 0.502 -1.336 2.337
H -4.840 0.835 -0.494
H -2.416 -0.536 -3.027
H -0.116 -2.482 -0.908
C -2.099 1.063 0.016
H 5.118 -3.013 -1.365
H 3.437 -4.110 0.135
H 1.608 -0.997 -1.932
H 4.690 -3.268 1.039
C -3.855 -0.831 -1.428
H 2.342 -2.783 1.904
C 0.922 -2.721 -0.729
C 1.016 2.968 1.319
H -3.514 0.777 1.610
H -1.908 2.711 -2.247
O -0.655 1.080 -2.001
O 1.094 -0.581 0.504
C -0.855 2.481 -2.062
H 3.284 -1.363 1.459
C -3.173 0.232 0.726
H 0.787 1.523 -0.221
H 2.222 1.270 1.804
C -0.340 3.225 -0.806
H 0.736 0.615 3.644
C 1.978 -1.844 -1.369
H 1.858 3.475 0.843
C 4.292 -2.462 -0.919
H -1.126 3.865 -0.395
C -0.995 1.549 0.975
H -2.611 1.971 -0.325
N 0.403 1.252 2.933
H -0.712 -1.399 1.060
H -4.684 -1.059 -2.098
H -5.086 -0.689 0.346
H 4.647 -1.447 -0.688
H 0.422 3.724 1.843
H -2.745 -0.708 1.084
C 0.163 2.269 0.267
H -1.483 2.311 1.598
H 3.453 -2.038 -2.736
H -3.256 0.922 -2.518
C 2.793 -2.254 1.062

Structure: C1CC[C@H]2OCC[C@H]3CCN[C@H](CO[C@]45CCCN[C@H]4C5)[C@@H]3[C@@H]2C1

30
C11H18S
H 2.517 -2.064 -1.942
S -2.292 -0.485 0.544
C 1.362 -0.391 -1.200
C -1.213 1.621 2.118
C -0.296 1.275 -0.109
C 0.626 2.225 0.687
C -0.979 -1.010 -0.600
H 0.183 -2.577 -2.530
C -0.639 -2.488 -0.545
H -1.504 -3.098 -0.808
H 1.476 1.662 1.077
H -0.353 -2.748 0.478
C 0.218 -0.153 -0.226
H 2.229 0.215 -0.928
H -2.065 1.914 2.730
C -1.614 1.202 0.705
H -1.292 -0.758 -1.619
C 0.521 -2.762 -1.505
H -0.712 0.788 2.615
C -0.227 2.755 1.851
H 0.369 3.021 2.723
H 1.053 -0.078 -2.202
H 0.807 -3.813 -1.453
C 1.731 -1.875 -1.210
H 1.028 3.028 0.072
H 2.138 -2.143 -0.231
H -0.496 1.657 -1.113
H 0.542 -0.475 0.772
H -0.772 3.648 1.539
H -2.345 1.908 0.312

Structure: C1CC[C@H]2S[C@H]3CCC[C@H]3[C@@H]2C1

30
C11H18S
H 2.260 1.315 -1.635
H -2.882 0.746 -0.876
C -0.007 1.473 0.054
C -1.053 -0.636 0.734
C 1.262 2.322 -0.013
C -1.603 -0.979 -0.652
H -1.649 -2.295 2.167
C 2.451 1.557 -0.587
C 2.696 0.270 0.192
S -0.658 1.322 -1.654
C -2.092 0.221 -1.417
H -0.822 -1.474 -1.233
H -2.449 -0.008 -2.421
C -1.348 -2.095 1.141
H 1.501 2.630 1.010
H 0.496 0.390 1.809
H 2.962 0.518 1.224
C -2.444 -2.078 0.037
C 1.450 -0.611 0.187
H -0.767 2.016 0.621
C 0.253 0.130 0.770
H 3.542 -0.273 -0.233
H -1.814 -0.018 1.226
H 3.337 2.193 -0.561
H -0.534 -2.763 0.860
H 1.626 -1.523 0.760
H -3.379 -1.677 0.429
H 1.072 3.232 -0.585
H -2.641 -2.995 -0.514
H 1.236 -0.910 -0.841

Structure: C1CC[C@H]2SC[C@@H]3CC[C@H]3[C@H]2C1

34
C12H20S2
H 1.269 4.096 1.326
C -0.030 -2.878 -1.129
H -1.418 1.353 0.290
H -2.184 -0.917 1.398
H 1.709 -1.228 0.331
C 0.366 1.519 -0.821
H 0.799 2.308 3.013
H 1.278 3.456 -1.099
H -0.154 1.524 -1.781
H 0.332 -3.283 -0.180
C 0.618 2.963 -0.383
H -0.470 0.302 2.314
C 1.197 3.050 1.026
C -0.491 0.771 0.200
H -1.757 -0.417 -1.023
C 0.345 2.272 2.022
H 2.289 -1.606 -1.289
H -1.893 -2.803 -2.211
C 1.568 -1.009 -0.729
C -1.479 -3.288 -1.326
H 1.128 0.320 1.583
C -0.929 -0.614 -0.337
H 0.049 -1.037 -2.201
C 0.157 0.819 1.587
H 0.585 -3.319 -1.917
H -0.639 2.746 2.107
H -0.340 3.490 -0.418
H 2.209 2.644 1.024
S 1.987 0.715 -1.085
H -0.705 -1.869 1.421
S -2.483 -2.867 0.130
H -1.570 -4.364 -1.457
C -1.496 -1.490 0.774
C 0.153 -1.358 -1.160

Structure: C1CC[C@H]2SC[C@H]3CCSC[C@H]3[C@H]2C1